Relaxed molecules: calculated positions (Å); atoms in the order of the SMILES, hydrogens last

atom x y z
Si1 0.80 2.35 -1.35
C2 0.37 1.04 -0.12
C3 1.24 0.43 0.70
C4 0.54 -0.69 1.46
C5 0.58 -1.92 0.57
C6 -0.19 -1.96 -0.52
C7 -1.10 -0.83 -0.92
C8 -1.00 0.37 0.04
C9 -0.90 -0.16 1.48
H10 2.25 2.63 -1.28
H11 0.05 3.60 -1.08
H12 0.45 1.92 -2.72
H13 2.30 0.62 0.75
H14 0.96 -0.89 2.45
H15 1.24 -2.74 0.82
H16 -0.15 -2.82 -1.17
H17 -2.13 -1.19 -0.94
H18 -0.87 -0.51 -1.94
H19 -1.83 1.05 -0.11
H20 -1.00 0.65 2.20
H21 -1.63 -0.94 1.70

SMILES: [SiH3]C1=C[C@@H]2C=CC[C@H]1C2

atom x y z
C1 0.53 1.29 -0.08
N2 0.25 -0.10 -0.39
C3 -1.14 -0.31 -0.75
C4 0.74 -1.00 0.55
Cl5 -0.05 -0.88 2.24
H6 -0.04 1.65 0.78
H7 1.59 1.40 0.14
H8 0.29 1.91 -0.94
H9 -1.82 -0.05 0.07
H10 -1.29 -1.35 -1.02
H11 -1.39 0.31 -1.61
H12 1.79 -0.84 0.75
H13 0.54 -2.03 0.25

SMILES: CN(C)CCl